**Conformers (calculated, isolated molecules, atoms numbered as in the SMILES, hydrogens last, ±0.4 kJ/mol)**

CC(=O)Oc1ccncn1

| conformer | shape | ΔE (kJ/mol) |
| --- | --- | --- |
| 1 | C1-C2-O4-C5 178°; C2-O4-C5-C6 -46° | 0.00 |
| 2 | C1-C2-O4-C5 -35°; C2-O4-C5-C6 154° | 10.56 |

CC(=O)Oc1nccc(C(=O)O)n1

| conformer | shape | ΔE (kJ/mol) |
| --- | --- | --- |
| 1 | C1-C2-O4-C5 180°; C2-O4-C5-N6 -98°; C8-C9-C10-O11 0°; C9-C10-O12-H19 0°; hydrogen bond O12-H···N13 2.01 Å | 0.00 |
| 2 | C1-C2-O4-C5 179°; C2-O4-C5-N6 103°; C8-C9-C10-O11 1°; C9-C10-O12-H19 0°; hydrogen bond O12-H···N13 2.01 Å | 0.08 |
| 3 | C1-C2-O4-C5 179°; C2-O4-C5-N6 93°; C8-C9-C10-O11 -2°; C9-C10-O12-H19 179° | 11.74 |
| 4 | C1-C2-O4-C5 -38°; C2-O4-C5-N6 -31°; C8-C9-C10-O11 0°; C9-C10-O12-H19 0°; hydrogen bond O12-H···N13 2.01 Å | 14.72 |
| 5 | C1-C2-O4-C5 179°; C2-O4-C5-N6 91°; C8-C9-C10-O11 177°; C9-C10-O12-H19 -180° | 16.93 |

CC(=O)Oc1nccc(C(C)=O)n1

| conformer | shape | ΔE (kJ/mol) |
| --- | --- | --- |
| 1 | C1-C2-O4-C5 -179°; C2-O4-C5-N6 -97°; C8-C9-C10-C11 179° | 0.00 |
| 2 | C1-C2-O4-C5 -34°; C2-O4-C5-N6 -35°; C8-C9-C10-C11 -179° | 15.19 |
| 3 | C1-C2-O4-C5 33°; C2-O4-C5-N6 -144°; C8-C9-C10-C11 -179° | 16.84 |
| 4 | C1-C2-O4-C5 -178°; C2-O4-C5-N6 -96°; C8-C9-C10-C11 16° | 23.26 |

CC(=O)Oc1nccc(C2CCC2)n1

| conformer | shape | ΔE (kJ/mol) |
| --- | --- | --- |
| 1 | C1-C2-O4-C5 180°; C2-O4-C5-N6 95°; C8-C9-C10-C11 -129° | 0.00 |
| 2 | C1-C2-O4-C5 -179°; C2-O4-C5-N6 -94°; C8-C9-C10-C11 143° | 4.25 |
| 3 | C1-C2-O4-C5 174°; C2-O4-C5-N6 110°; C8-C9-C10-C11 150° | 4.34 |
| 4 | C1-C2-O4-C5 -179°; C2-O4-C5-N6 -96°; C8-C9-C10-C11 -35° | 4.64 |
| 5 | C1-C2-O4-C5 -179°; C2-O4-C5-N6 -94°; C8-C9-C10-C11 -51° | 5.45 |

CC(=O)Oc1nccc(C=O)n1

| conformer | shape | ΔE (kJ/mol) |
| --- | --- | --- |
| 1 | C1-C2-O4-C5 180°; C2-O4-C5-N6 -93°; C8-C9-C10-O11 0° | 0.00 |
| 2 | C1-C2-O4-C5 -36°; C2-O4-C5-N6 -36°; C8-C9-C10-O11 1° | 15.50 |
| 3 | C1-C2-O4-C5 -36°; C2-O4-C5-N6 149°; C8-C9-C10-O11 -2° | 16.72 |
| 4 | C1-C2-O4-C5 -180°; C2-O4-C5-N6 -90°; C8-C9-C10-O11 -177° | 17.47 |
| 5 | C1-C2-O4-C5 40°; C2-O4-C5-N6 -158°; C8-C9-C10-O11 173° | 29.24 |

CC(=O)Oc1nccc(CO)n1

| conformer | shape | ΔE (kJ/mol) |
| --- | --- | --- |
| 1 | C1-C2-O4-C5 179°; C2-O4-C5-N6 -92°; C8-C9-C10-O11 -177°; C9-C10-O11-H20 -6°; hydrogen bond O11-H···N12 2.01 Å | 0.00 |
| 2 | C1-C2-O4-C5 180°; C2-O4-C5-N6 -92°; C8-C9-C10-O11 -1°; C9-C10-O11-H20 178° | 4.32 |
| 3 | C1-C2-O4-C5 -35°; C2-O4-C5-N6 -33°; C8-C9-C10-O11 176°; C9-C10-O11-H20 6°; hydrogen bond O11-H···N12 2.01 Å | 13.97 |
| 4 | C1-C2-O4-C5 -28°; C2-O4-C5-N6 137°; C8-C9-C10-O11 -171°; C9-C10-O11-H20 -20°; hydrogen bond O11-H···N12 2.06 Å | 16.66 |